# Enthalpies of isomers (computed, gas phase, 298.15 K, from a machine-learned potential, ±0.03 eV)

## C10H20N4O3

{"isomer": "CN/C=C(/N)[C@@H]1O[C@@H](O)[C@H](NC)[C@H]1NC(C)=O", "relative_enthalpy_ev": 0.000}
{"isomer": "CO[C@@H]1NCC[C@@H]1N[C@]1(N)C[C@H](/C=N/O)CO1", "relative_enthalpy_ev": 1.821}
{"isomer": "NN[C@@H]1CC[C@@]2(N)CO[C@@](C=O)(NO)C[C@@H]2C1", "relative_enthalpy_ev": 2.204}

## C10H12N2

{"isomer": "c1ccc2c(c1)N[C@@H]1NCC[C@H]21", "relative_enthalpy_ev": 0.000}
{"isomer": "CN(C)c1c[nH]c2ccccc12", "relative_enthalpy_ev": 0.402}
{"isomer": "C=CC(=N)Cc1ccc(N)cc1", "relative_enthalpy_ev": 0.656}
{"isomer": "c1cc2c(nn1)C[C@@H]1CCC[C@H]21", "relative_enthalpy_ev": 0.836}
{"isomer": "C=C(/C=C/c1ccncc1)CN", "relative_enthalpy_ev": 1.162}
{"isomer": "C=CCc1ccnc(CC=C)n1", "relative_enthalpy_ev": 1.225}
{"isomer": "[N-]=[N+]=CCCCc1ccccc1", "relative_enthalpy_ev": 1.662}
{"isomer": "C=CC[N@@]1C[C@@H]1c1ccncc1", "relative_enthalpy_ev": 2.034}